# Computed geometry (isolated molecules, Å, at the energy minimum)

## COC(=O)CC(=O)/N=C/[C@@H]1CO1, C7H9NO4

Rotational constants (GHz): 1.439, 0.501, 0.401

21
COC(=O)CC(=O)/N=C/[C@@H]1CO1
H -1.720 -1.073 2.990
H 1.062 4.532 -1.775
C 0.630 -1.086 -1.391
C -0.406 -1.660 0.783
C -1.465 -2.114 2.809
C -0.343 -2.002 -0.686
C 0.241 2.563 -1.242
H -1.340 -1.913 -1.114
C 1.235 3.641 -1.186
O 0.319 -0.874 1.337
H -0.006 -3.031 -0.792
N 0.130 0.210 -1.604
O -1.364 -2.359 1.398
H -0.522 -2.342 3.297
H 2.267 3.398 -0.968
O 1.703 -1.451 -1.800
H -2.251 -2.770 3.160
C 0.675 1.178 -0.990
H -0.640 2.680 -1.859
H 1.469 1.038 -0.255
O 0.327 3.435 -0.112

## COC(=O)CC(=O)/N=C\C=O, C6H7NO4

Rotational constants (GHz): 1.658, 0.736, 0.570

18
COC(=O)CC(=O)/N=C\C=O
H -2.078 -3.353 1.107
N 0.976 1.835 0.642
C 2.250 1.011 -1.303
C -0.233 1.868 -0.073
H -0.330 -3.011 0.963
H -1.346 -3.025 -0.490
C -1.320 -2.795 0.571
O -0.478 2.705 -0.907
O 3.350 0.719 -1.706
O -1.643 -1.412 0.785
C 2.073 1.484 0.109
H 2.983 1.517 0.701
C -1.255 0.872 0.426
H -1.423 1.016 1.493
C -0.820 -0.551 0.185
O 0.133 -0.878 -0.479
H -2.193 1.047 -0.095
H 1.354 0.951 -1.931

## COC(=O)CC(=O)/N=C/CC(=O)O, C7H9NO5

Rotational constants (GHz): 0.971, 0.600, 0.403

22
COC(=O)CC(=O)/N=C/CC(=O)O
H 0.033 -0.861 -2.455
C -1.888 1.322 1.130
C -0.837 0.310 1.451
C 1.072 -1.157 -2.563
H 1.144 -2.240 -2.608
O 1.831 -0.656 -1.450
O 0.561 -1.939 -0.115
C -2.212 1.307 -0.342
C 2.238 -0.541 0.874
O -1.605 0.698 -1.184
H 2.716 0.384 0.560
H -1.540 2.320 1.394
H -3.405 2.044 -1.573
H 2.995 -1.257 1.186
H -1.104 -0.743 1.369
O -3.272 2.086 -0.618
H 1.518 -0.704 -3.440
H -2.806 1.127 1.685
N 0.332 0.682 1.773
C 1.443 -1.131 -0.266
O 1.467 -0.769 3.141
C 1.319 -0.281 2.051

## COC(=O)CC(=O)/N=C/[S@@](C)=O, C6H9NO4S

Rotational constants (GHz): 1.237, 0.462, 0.361

21
COC(=O)CC(=O)/N=C/[S@@](C)=O
C -0.680 2.068 -0.274
H 1.301 -2.800 -0.635
O 0.335 -2.403 1.161
O -0.611 -1.028 -0.340
H -1.373 -0.976 2.616
H 0.574 0.966 -2.396
C -1.210 0.893 1.613
O -0.439 3.613 -2.383
H 1.983 2.032 -2.685
C -0.315 -1.296 0.797
C -0.644 -0.450 2.003
H -1.644 1.849 -0.740
H 1.822 1.173 -1.121
S 0.406 3.083 -1.293
C 1.288 1.649 -1.941
C 0.649 -3.294 0.080
H 0.262 -0.310 2.592
H 1.150 -4.138 0.537
N -0.301 1.686 0.868
O -2.289 1.291 1.964
H -0.262 -3.609 -0.422

## COC(=O)CC(=O)/N=C/c1ccc(Cl)cc1, C11H10ClNO3

Rotational constants (GHz): 0.998, 0.173, 0.160

26
COC(=O)CC(=O)/N=C/c1ccc(Cl)cc1
C -3.126 2.097 2.593
O -0.801 0.946 2.201
C 1.195 -0.204 0.042
O -2.077 2.765 1.878
H -2.801 1.862 3.603
C -0.948 2.058 1.762
H 1.317 -2.816 0.530
C 1.035 -1.278 -0.939
H 0.422 3.679 1.664
C 0.794 -1.003 -2.288
C 0.112 2.847 1.035
N 1.079 1.027 -0.271
C 1.308 1.972 0.743
C 1.132 -2.602 -0.514
H 1.068 -4.677 -1.097
H 0.720 0.026 -2.607
H 1.408 -0.504 1.069
H 0.470 -1.840 -4.243
O 2.375 2.114 1.287
Cl 0.583 -4.644 -3.887
C 0.655 -2.037 -3.197
H -3.403 1.179 2.083
H -3.955 2.794 2.607
C 0.757 -3.353 -2.751
H -0.312 3.243 0.113
C 0.993 -3.649 -1.417

## COC(=O)CC(=O)/N=C/c1ccco1, C9H9NO4

Rotational constants (GHz): 1.245, 0.328, 0.288

23
COC(=O)CC(=O)/N=C/c1ccco1
C 0.717 -0.584 -1.219
C -1.383 -0.725 -2.709
H 1.400 -1.591 2.911
O 0.963 1.096 1.590
H -0.868 1.992 4.647
C -0.319 1.933 3.716
O 2.354 -1.976 0.596
C 1.247 -1.532 0.784
H 1.704 -0.121 -1.227
C -0.531 0.570 -4.302
C -1.647 -0.137 -3.977
H -2.539 -0.225 -4.570
N 0.315 -1.308 -0.245
H 0.652 2.413 3.808
O 0.405 0.467 -3.333
O -0.155 0.533 3.454
C -0.125 -0.331 -2.360
H -0.874 2.404 2.909
H -2.023 -1.358 -2.120
H -0.258 -1.721 2.304
H -0.264 1.171 -5.152
C 0.702 -1.230 2.158
C 0.528 0.258 2.337